Bond lengths and angles of C=C(C=O)CO/C=C\Oc1ccccc1 (calculated, gas phase, atoms numbered as in the SMILES, hydrogens last)

{"bond": "C1=C2", "length_angstrom": 1.337}
{"bond": "C2-C3", "length_angstrom": 1.472}
{"bond": "C3=O4", "length_angstrom": 1.212}
{"bond": "C2-C5", "length_angstrom": 1.502}
{"bond": "C5-O6", "length_angstrom": 1.417}
{"bond": "O6-C7", "length_angstrom": 1.360}
{"bond": "C7=C8", "length_angstrom": 1.331}
{"bond": "C8-O9", "length_angstrom": 1.368}
{"bond": "O9-C10", "length_angstrom": 1.372}
{"bond": "C10:C11", "length_angstrom": 1.392}
{"bond": "C11:C12", "length_angstrom": 1.386}
{"bond": "C12:C13", "length_angstrom": 1.393}
{"bond": "C13:C14", "length_angstrom": 1.388}
{"bond": "C14:C15", "length_angstrom": 1.394}
{"bond": "C15:C10", "length_angstrom": 1.390}

{"angle": "C1-C2-C3", "value_degrees": 119.0}
{"angle": "C1-C2-C5", "value_degrees": 124.2}
{"angle": "C3-C2-C5", "value_degrees": 116.9}
{"angle": "C2-C3-O4", "value_degrees": 123.5}
{"angle": "C2-C5-O6", "value_degrees": 112.0}
{"angle": "C5-O6-C7", "value_degrees": 113.3}
{"angle": "O6-C7-C8", "value_degrees": 122.4}
{"angle": "C7-C8-O9", "value_degrees": 121.3}
{"angle": "C8-O9-C10", "value_degrees": 116.8}
{"angle": "O9-C10-C11", "value_degrees": 116.1}
{"angle": "O9-C10-C15", "value_degrees": 123.1}
{"angle": "C11-C10-C15", "value_degrees": 120.8}
{"angle": "C10-C11-C12", "value_degrees": 119.5}
{"angle": "C11-C12-C13", "value_degrees": 120.5}